## Calculated reaction enthalpies from bond strengths (isolated molecules, 298.15 K, bond dissociation enthalpies in kcal/mol, ±0.5 kcal/mol)

COCC(O)CC(=O)O + hydrogen fluoride (F) -> O=C(O)CC(O)CF + methanol (CO); broken C-O in COCC(O)CC(=O)O 86.9, F-H in hydrogen fluoride (F) 136.3; formed C-F in O=C(O)CC(O)CF 113.2, O-H in methanol (CO) 104.7; ΔH 223.2 - 217.9 = 5.3 kcal/mol